Computed conformers (gas phase, atoms numbered as in the SMILES, hydrogens last, from a machine-learned potential, ±0.4 kJ/mol):

O=CCC(=O)[C@@H](O)c1ccco1

{"conformer": "1", "shape": "O1-C2-C3-C4 -137°; C2-C3-C4-O5 -85°; C3-C4-C6-O7 -175°; C4-C6-O7-H17 -3°; C4-C6-C8-C9 -85°; hydrogen bond O7-H···O5 1.99 Å", "energy_above_the_lowest_kj_per_mol": 0.0}
{"conformer": "2", "shape": "O1-C2-C3-C4 1°; C2-C3-C4-O5 122°; C3-C4-C6-O7 -171°; C4-C6-O7-H17 -6°; C4-C6-C8-C9 121°; hydrogen bond O7-H···O5 2.00 Å", "energy_above_the_lowest_kj_per_mol": 1.3}
{"conformer": "3", "shape": "O1-C2-C3-C4 -5°; C2-C3-C4-O5 118°; C3-C4-C6-O7 -172°; C4-C6-O7-H17 -9°; C4-C6-C8-C9 -99°; hydrogen bond O7-H···O5 1.98 Å", "energy_above_the_lowest_kj_per_mol": 1.5}
{"conformer": "4", "shape": "O1-C2-C3-C4 129°; C2-C3-C4-O5 18°; C3-C4-C6-O7 -178°; C4-C6-O7-H17 -3°; C4-C6-C8-C9 -98°; hydrogen bond O7-H···O5 1.98 Å", "energy_above_the_lowest_kj_per_mol": 3.8}

C=C(C)[C@@H](O)[C@H](O)C=O

{"conformer": "1", "shape": "C1-C2-C4-O5 135°; C2-C4-O5-H16 168°; C2-C4-C6-O7 -170°; C4-C6-O7-H18 -117°; C4-C6-C8-O9 117°; hydrogen bond O5-H···O7 2.15 Å; hydrogen bond O7-H···O9 2.02 Å", "energy_above_the_lowest_kj_per_mol": 0.0}
{"conformer": "2", "shape": "C1-C2-C4-O5 -118°; C2-C4-O5-H16 73°; C2-C4-C6-O7 -69°; C4-C6-O7-H18 -128°; C4-C6-C8-O9 127°; hydrogen bond O7-H···O9 2.02 Å", "energy_above_the_lowest_kj_per_mol": 1.9}
{"conformer": "3", "shape": "C1-C2-C4-O5 -38°; C2-C4-O5-H16 171°; C2-C4-C6-O7 -178°; C4-C6-O7-H18 -116°; C4-C6-C8-O9 115°; hydrogen bond O5-H···O7 2.24 Å; hydrogen bond O7-H···O9 2.05 Å", "energy_above_the_lowest_kj_per_mol": 5.2}
{"conformer": "4", "shape": "C1-C2-C4-O5 122°; C2-C4-O5-H16 -59°; C2-C4-C6-O7 60°; C4-C6-O7-H18 -130°; C4-C6-C8-O9 129°; hydrogen bond O7-H···O9 2.04 Å", "energy_above_the_lowest_kj_per_mol": 8.0}

C=C[C@@H](O)[C@@H](O)C=O

{"conformer": "1", "shape": "C1-C2-C3-O4 0°; C2-C3-O4-H13 177°; C2-C3-C5-O6 174°; C3-C5-O6-H15 132°; C3-C5-C7-O8 -126°; hydrogen bond O6-H···O8 2.02 Å", "energy_above_the_lowest_kj_per_mol": 0.0}
{"conformer": "2", "shape": "C1-C2-C3-O4 142°; C2-C3-O4-H13 173°; C2-C3-C5-O6 -179°; C3-C5-O6-H15 130°; C3-C5-C7-O8 -124°; hydrogen bond O6-H···O8 2.02 Å", "energy_above_the_lowest_kj_per_mol": 3.7}
{"conformer": "3", "shape": "C1-C2-C3-O4 -8°; C2-C3-O4-H13 -52°; C2-C3-C5-O6 57°; C3-C5-O6-H15 123°; C3-C5-C7-O8 -122°; hydrogen bond O6-H···O8 2.01 Å", "energy_above_the_lowest_kj_per_mol": 6.5}
{"conformer": "4", "shape": "C1-C2-C3-O4 120°; C2-C3-O4-H13 74°; C2-C3-C5-O6 -68°; C3-C5-O6-H15 124°; C3-C5-C7-O8 -123°; hydrogen bond O4-H···O6 2.26 Å; hydrogen bond O6-H···O8 2.04 Å", "energy_above_the_lowest_kj_per_mol": 7.2}

C=C[C@@H](O)[C@H](O)C=O

{"conformer": "1", "shape": "C1-C2-C3-O4 128°; C2-C3-O4-H13 166°; C2-C3-C5-O6 -169°; C3-C5-O6-H15 -117°; C3-C5-C7-O8 117°; hydrogen bond O4-H···O6 2.16 Å; hydrogen bond O6-H···O8 2.02 Å", "energy_above_the_lowest_kj_per_mol": 0.0}
{"conformer": "2", "shape": "C1-C2-C3-O4 119°; C2-C3-O4-H13 72°; C2-C3-C5-O6 -65°; C3-C5-O6-H15 -129°; C3-C5-C7-O8 126°; hydrogen bond O6-H···O8 2.03 Å", "energy_above_the_lowest_kj_per_mol": 0.3}
{"conformer": "3", "shape": "C1-C2-C3-O4 -12°; C2-C3-O4-H13 170°; C2-C3-C5-O6 -174°; C3-C5-O6-H15 -116°; C3-C5-C7-O8 115°; hydrogen bond O4-H···O6 2.19 Å; hydrogen bond O6-H···O8 2.04 Å", "energy_above_the_lowest_kj_per_mol": 1.3}
{"conformer": "4", "shape": "C1-C2-C3-O4 -123°; C2-C3-O4-H13 68°; C2-C3-C5-O6 -66°; C3-C5-O6-H15 -128°; C3-C5-C7-O8 127°; hydrogen bond O6-H···O8 2.02 Å", "energy_above_the_lowest_kj_per_mol": 1.8}
{"conformer": "5", "shape": "C1-C2-C3-O4 -5°; C2-C3-O4-H13 -59°; C2-C3-C5-O6 66°; C3-C5-O6-H15 -127°; C3-C5-C7-O8 126°; hydrogen bond O6-H···O8 2.03 Å", "energy_above_the_lowest_kj_per_mol": 2.5}

CO[C@@H](O)[C@H](O)C=O

{"conformer": "1", "shape": "C1-O2-C3-O4 65°; O2-C3-O4-H13 75°; O2-C3-C5-O6 58°; C3-C5-O6-H15 -43°; C3-C5-C7-O8 -46°; hydrogen bond O4-H···O8 1.95 Å; hydrogen bond O6-H···O2 2.21 Å", "energy_above_the_lowest_kj_per_mol": 0.0}
{"conformer": "2", "shape": "C1-O2-C3-O4 62°; O2-C3-O4-H13 76°; O2-C3-C5-O6 -78°; C3-C5-O6-H15 -127°; C3-C5-C7-O8 125°; hydrogen bond O4-H···O6 2.14 Å; hydrogen bond O6-H···O8 2.02 Å", "energy_above_the_lowest_kj_per_mol": 1.6}
{"conformer": "3", "shape": "C1-O2-C3-O4 65°; O2-C3-O4-H13 166°; O2-C3-C5-O6 -173°; C3-C5-O6-H15 -119°; C3-C5-C7-O8 118°; hydrogen bond O4-H···O6 2.24 Å; hydrogen bond O6-H···O8 2.03 Å", "energy_above_the_lowest_kj_per_mol": 4.0}
{"conformer": "4", "shape": "C1-O2-C3-O4 -61°; O2-C3-O4-H13 93°; O2-C3-C5-O6 -87°; C3-C5-O6-H15 -128°; C3-C5-C7-O8 125°; hydrogen bond O4-H···O6 2.07 Å; hydrogen bond O6-H···O8 2.00 Å", "energy_above_the_lowest_kj_per_mol": 10.3}
{"conformer": "5", "shape": "C1-O2-C3-O4 75°; O2-C3-O4-H13 -82°; O2-C3-C5-O6 72°; C3-C5-O6-H15 -117°; C3-C5-C7-O8 125°; hydrogen bond O6-H···O8 2.04 Å", "energy_above_the_lowest_kj_per_mol": 11.0}

COc1ccc([C@@H](O)[C@@H](O)C=O)cc1

{"conformer": "1", "shape": "C1-O2-C3-C4 179°; C5-C6-C7-O8 -17°; C6-C7-O8-H21 174°; C6-C7-C9-O10 179°; C7-C9-O10-H23 131°; hydrogen bond O10-H···O12 2.01 Å", "energy_above_the_lowest_kj_per_mol": 0.0}
{"conformer": "2", "shape": "C1-O2-C3-C4 2°; C5-C6-C7-O8 143°; C6-C7-O8-H21 -46°; C6-C7-C9-O10 61°; C7-C9-O10-H23 121°; hydrogen bond O10-H···O12 2.01 Å", "energy_above_the_lowest_kj_per_mol": 7.2}
{"conformer": "3", "shape": "C1-O2-C3-C4 180°; C5-C6-C7-O8 138°; C6-C7-O8-H21 -44°; C6-C7-C9-O10 60°; C7-C9-O10-H23 123°; hydrogen bond O10-H···O12 2.02 Å", "energy_above_the_lowest_kj_per_mol": 7.8}
{"conformer": "4", "shape": "C1-O2-C3-C4 180°; C5-C6-C7-O8 140°; C6-C7-O8-H21 81°; C6-C7-C9-O10 -73°; C7-C9-O10-H23 118°; hydrogen bond O8-H···O10 2.18 Å; hydrogen bond O10-H···O12 2.04 Å", "energy_above_the_lowest_kj_per_mol": 9.2}